Conformers, computed (gas phase, atoms numbered as in the SMILES, hydrogens last, from a machine-learned potential, ±0.4 kJ/mol):

Cc1ccc(/C(=N/O)C(F)F)c(COC2CCCCCC2)c1:

conformer,shape,ΔE (kJ/mol)
1,C4-C5-C6-N7 120°; C6-N7-O8-H28 178°; C5-C6-C9-F10 89°; C5-C12-C13-O14 -55°; C12-C13-O14-C15 157°,0.0
2,C4-C5-C6-N7 -119°; C6-N7-O8-H28 -178°; C5-C6-C9-F10 29°; C5-C12-C13-O14 54°; C12-C13-O14-C15 -152°,1.5
3,C4-C5-C6-N7 -59°; C6-N7-O8-H28 177°; C5-C6-C9-F10 -105°; C5-C12-C13-O14 -28°; C12-C13-O14-C15 -169°,4.9
4,C4-C5-C6-N7 -114°; C6-N7-O8-H28 -176°; C5-C6-C9-F10 -15°; C5-C12-C13-O14 57°; C12-C13-O14-C15 -176°,7.2
5,C4-C5-C6-N7 98°; C6-N7-O8-H28 178°; C5-C6-C9-F10 60°; C5-C12-C13-O14 83°; C12-C13-O14-C15 -177°,7.3

O=C(CF)CB(O)O:

conformer,shape,ΔE (kJ/mol)
1,O1-C2-C3-F4 -175°; O1-C2-C5-B6 -7°; C2-C5-B6-O7 -175°; C5-B6-O7-H13 -179°; C5-B6-O8-H14 -1°; hydrogen bond O8-H···O1 1.90 Å,0.0
2,O1-C2-C3-F4 -1°; O1-C2-C5-B6 -38°; C2-C5-B6-O7 -156°; C5-B6-O7-H13 -177°; C5-B6-O8-H14 -3°; hydrogen bond O8-H···O1 1.95 Å,3.7
3,O1-C2-C3-F4 -178°; O1-C2-C5-B6 -102°; C2-C5-B6-O7 110°; C5-B6-O7-H13 -1°; C5-B6-O8-H14 -1°,15.8
4,O1-C2-C3-F4 -176°; O1-C2-C5-B6 -112°; C2-C5-B6-O7 10°; C5-B6-O7-H13 -180°; C5-B6-O8-H14 -179°,21.3

CP(C)C[SiH2]c1ccncc1:

conformer,shape,ΔE (kJ/mol)
1,C1-P2-C4-Si5 -171°; P2-C4-Si5-C6 -52°; C4-Si5-C6-C7 91°,0.0
2,C1-P2-C4-Si5 -179°; P2-C4-Si5-C6 71°; C4-Si5-C6-C7 -78°,1.9
3,C1-P2-C4-Si5 -80°; P2-C4-Si5-C6 -67°; C4-Si5-C6-C7 -79°,2.9
4,C1-P2-C4-Si5 178°; P2-C4-Si5-C6 -179°; C4-Si5-C6-C7 -84°,3.2
5,C1-P2-C4-Si5 51°; P2-C4-Si5-C6 -71°; C4-Si5-C6-C7 -51°,8.3

CC(=O)N[C@H]1CNC[C@H]2CCCC[C@@H]21:

conformer,shape,ΔE (kJ/mol)
1,C1-C2-N4-C5 178°; C2-N4-C5-C6 132°; N4 on C5 equatorial; C10 on C9 equatorial; C13 on C14 equatorial; C8 on C9 equatorial; C5 on C14 equatorial,0.0
2,C1-C2-N4-C5 -175°; C2-N4-C5-C6 83°; N4 on C5 equatorial; C10 on C9 equatorial; C13 on C14 equatorial; C8 on C9 equatorial; C5 on C14 equatorial,0.1
3,C1-C2-N4-C5 -179°; C2-N4-C5-C6 -67°; N4 on C5 equatorial; C10 on C9 equatorial; C13 on C14 equatorial; C8 on C9 equatorial; C5 on C14 equatorial,4.0
4,C1-C2-N4-C5 5°; C2-N4-C5-C6 95°; N4 on C5 equatorial; C10 on C9 equatorial; C13 on C14 equatorial; C8 on C9 equatorial; C5 on C14 equatorial,6.7
5,C1-C2-N4-C5 -4°; C2-N4-C5-C6 120°; N4 on C5 equatorial; C10 on C9 equatorial; C13 on C14 equatorial; C8 on C9 equatorial; C5 on C14 equatorial,6.7

CC(=O)N[C@H]1CNC[C@@H]2CCCC[C@@H]21:

conformer,shape,ΔE (kJ/mol)
1,C1-C2-N4-C5 -176°; C2-N4-C5-C6 83°; N4 on C5 equatorial; C10 on C9 axial; C13 on C14 equatorial; C8 on C9 equatorial; C5 on C14 axial,0.0
2,C1-C2-N4-C5 8°; C2-N4-C5-C6 93°; N4 on C5 equatorial; C10 on C9 axial; C13 on C14 equatorial; C8 on C9 equatorial; C5 on C14 axial,7.5
3,C1-C2-N4-C5 -6°; C2-N4-C5-C6 -72°; N4 on C5 equatorial; C10 on C9 axial; C13 on C14 equatorial; C8 on C9 equatorial; C5 on C14 axial,24.3
4,C1-C2-N4-C5 -176°; C2-N4-C5-C6 83°,24.9
5,C1-C2-N4-C5 -178°; C2-N4-C5-C6 73°,27.3

C#CC[C@H](C=C)OC(=O)COC:

conformer,shape,ΔE (kJ/mol)
1,C2-C3-C4-C5 -63°; C3-C4-C5-C6 -122°; C3-C4-O7-C8 -82°; C4-O7-C8-O9 1°; O7-C8-C10-O11 -178°,0.0
2,C2-C3-C4-C5 63°; C3-C4-C5-C6 -122°; C3-C4-O7-C8 -78°; C4-O7-C8-O9 0°; O7-C8-C10-O11 -8°,1.6
3,C2-C3-C4-C5 63°; C3-C4-C5-C6 -121°; C3-C4-O7-C8 -78°; C4-O7-C8-O9 0°; O7-C8-C10-O11 179°,2.2
4,C2-C3-C4-C5 62°; C3-C4-C5-C6 -120°; C3-C4-O7-C8 -79°; C4-O7-C8-O9 -1°; O7-C8-C10-O11 -180°,2.4
5,C2-C3-C4-C5 65°; C3-C4-C5-C6 8°; C3-C4-O7-C8 -77°; C4-O7-C8-O9 -1°; O7-C8-C10-O11 178°,4.5